Calculated reaction energies (isolated molecules, 298.15 K, ±0.017 to 0.05 eV)

{"reaction": "CCCC=N + chlorine (ClCl) = CC(Cl)CC=N + hydrogen chloride (Cl)", "type": "chlorination of a saturated carbon", "heat_of_reaction_ev": -1.367}
{"reaction": "CCCC=N + chlorine (ClCl) = CCC(Cl)C=N + hydrogen chloride (Cl)", "type": "chlorination of a saturated carbon", "heat_of_reaction_ev": -1.297}
{"reaction": "CCCC=N + hydrogen ([H][H]) = CCCCN", "type": "hydrogenation of the C=N bond", "heat_of_reaction_ev": -0.945}
{"reaction": "CCCC=N + methane (C) = CC=N + propane (CCC)", "type": "exchange of groups with methane", "heat_of_reaction_ev": 0.132}
{"reaction": "Cc1ccncc1CO = Cc1ccncc1C=O + hydrogen ([H][H])", "type": "loss of hydrogen from the alcohol", "heat_of_reaction_ev": 0.659}
{"reaction": "Cc1ccncc1CO + chlorine (ClCl) = Cc1cc(Cl)ncc1CO + hydrogen chloride (Cl)", "type": "chlorination of the aromatic ring", "heat_of_reaction_ev": -1.345}
{"reaction": "Cc1ccncc1CO + nitric acid (O[N+](=O)[O-]) = Cc1ccnc([N+](=O)[O-])c1CO + water (O)", "type": "nitration of the aromatic ring with nitric acid", "heat_of_reaction_ev": -1.253}
{"reaction": "Cc1ccncc1CO + nitric acid (O[N+](=O)[O-]) = Cc1c(CO)cncc1[N+](=O)[O-] + water (O)", "type": "nitration of the aromatic ring with nitric acid", "heat_of_reaction_ev": -1.114}
{"reaction": "CC(=O)C(=O)CCl + chlorine (ClCl) = CC(=O)C(=O)C(Cl)Cl + hydrogen chloride (Cl)", "type": "chlorination of a saturated carbon", "heat_of_reaction_ev": -1.029}
{"reaction": "CC(=O)C(=O)CCl + water (O) = CC(=O)C(=O)CO + hydrogen chloride (Cl)", "type": "exchange of chlorine for hydroxyl", "heat_of_reaction_ev": 0.069}
{"reaction": "CC(=O)C(=O)CCl + hydrogen ([H][H]) = CC(O)C(=O)CCl", "type": "hydrogenation of the C=O bond", "heat_of_reaction_ev": -0.834}
{"reaction": "CC(=O)C(=O)CCl + water (O) = CC(O)(O)C(=O)CCl", "type": "hydration of the carbonyl group", "heat_of_reaction_ev": -0.328}
{"reaction": "CC(C)c1cc(CC(=O)O)n[nH]1 + methylamine (CN) = CNC(=O)Cc1cc(C(C)C)[nH]n1 + water (O)", "type": "condensation of the acid with methylamine", "heat_of_reaction_ev": -0.360}
{"reaction": "CC(C)c1cc(CC(=O)O)n[nH]1 + chlorine (ClCl) = CC(C)c1cc(C(Cl)C(=O)O)n[nH]1 + hydrogen chloride (Cl)", "type": "chlorination of a saturated carbon", "heat_of_reaction_ev": -1.045}
{"reaction": "CC(C)c1cc(CC(=O)O)n[nH]1 + chlorine (ClCl) = CC(C)c1[nH]nc(CC(=O)O)c1Cl + hydrogen chloride (Cl)", "type": "chlorination of the aromatic ring", "heat_of_reaction_ev": -1.167}
{"reaction": "CC(C)c1cc(CC(=O)O)n[nH]1 + methanol (CO) = COC(=O)Cc1cc(C(C)C)[nH]n1 + water (O)", "type": "esterification with methanol", "heat_of_reaction_ev": -0.180}
{"reaction": "CC(=O)OCC(N)CCC(C)(C)C + chlorine (ClCl) = CC(=O)OCC(N)(Cl)CCC(C)(C)C + hydrogen chloride (Cl)", "type": "chlorination of a saturated carbon", "heat_of_reaction_ev": -1.562}
{"reaction": "CC(=O)OCC(N)CCC(C)(C)C + methane (C) = isobutane (CC(C)C) + CCCC(N)COC(C)=O", "type": "exchange of groups with methane", "heat_of_reaction_ev": 0.198}
{"reaction": "CC(=O)OCC(N)CCC(C)(C)C + water (O) = acetic acid (CC(=O)O) + CC(C)(C)CCC(N)CO", "type": "hydrolysis of the C(=O)-O bond", "heat_of_reaction_ev": 0.105}
{"reaction": "CC(=O)OCC(N)CCC(C)(C)C + chlorine (ClCl) = CC(C)(C)CCC(N)COC(=O)CCl + hydrogen chloride (Cl)", "type": "chlorination of a saturated carbon", "heat_of_reaction_ev": -1.025}
{"reaction": "CN(c1nnon1)c1onnc1NC(=O)c1nsc(C=NO)n1 + hydrogen ([H][H]) = CN(c1nnon1)c1onnc1NC(=O)c1nsc(CNO)n1", "type": "hydrogenation of the C=N bond", "heat_of_reaction_ev": -0.531}
{"reaction": "CN(c1nnon1)c1onnc1NC(=O)c1nsc(C=NO)n1 + water (O) = CN(c1nnon1)c1onnc1N + O=C(O)c1nsc(C=NO)n1", "type": "hydrolysis of the C(=O)-N bond", "heat_of_reaction_ev": 0.315}
{"reaction": "CN(c1nnon1)c1onnc1NC(=O)c1nsc(C=NO)n1 + chlorine (ClCl) = O=C(Nc1nnoc1N(CCl)c1nnon1)c1nsc(C=NO)n1 + hydrogen chloride (Cl)", "type": "chlorination of a saturated carbon", "heat_of_reaction_ev": -1.122}
{"reaction": "O=C(O)C(C(=O)O)c1ccc(F)cc1 + chlorine (ClCl) = O=C(O)C(Cl)(C(=O)O)c1ccc(F)cc1 + hydrogen chloride (Cl)", "type": "chlorination of a saturated carbon", "heat_of_reaction_ev": -0.894}
{"reaction": "O=C(O)C(C(=O)O)c1ccc(F)cc1 + methane (C) = Cc1ccc(F)cc1 + malonic acid (O=C(O)CC(=O)O)", "type": "exchange of groups with methane", "heat_of_reaction_ev": 0.062}
{"reaction": "O=C(O)C(C(=O)O)c1ccc(F)cc1 + chlorine (ClCl) = O=C(O)C(C(=O)O)c1ccc(F)cc1Cl + hydrogen chloride (Cl)", "type": "chlorination of the aromatic ring", "heat_of_reaction_ev": -1.230}
{"reaction": "O=C(O)C(C(=O)O)c1ccc(F)cc1 + methylamine (CN) = CNC(=O)C(C(=O)O)c1ccc(F)cc1 + water (O)", "type": "condensation of the acid with methylamine", "heat_of_reaction_ev": -0.497}
{"reaction": "CCNc1cccc(C(=O)OC)c1 + nitric acid (O[N+](=O)[O-]) = CCNc1cc(C(=O)OC)cc([N+](=O)[O-])c1 + water (O)", "type": "nitration of the aromatic ring with nitric acid", "heat_of_reaction_ev": -1.335}
{"reaction": "CCNc1cccc(C(=O)OC)c1 + chlorine (ClCl) = CCNc1ccc(Cl)c(C(=O)OC)c1 + hydrogen chloride (Cl)", "type": "chlorination of the aromatic ring", "heat_of_reaction_ev": -1.040}
{"reaction": "CCNc1cccc(C(=O)OC)c1 + methane (C) = CCNc1cccc(C)c1 + methyl formate (COC=O)", "type": "exchange of groups with methane", "heat_of_reaction_ev": 0.452}
{"reaction": "CCNc1cccc(C(=O)OC)c1 + chlorine (ClCl) = CCNc1cccc(C(=O)OCCl)c1 + hydrogen chloride (Cl)", "type": "chlorination of a saturated carbon", "heat_of_reaction_ev": -1.169}
{"reaction": "C1CCC2SCNCC2NC1 + chlorine (ClCl) = ClC1CCCNC2CNCSC12 + hydrogen chloride (Cl)", "type": "chlorination of a saturated carbon", "heat_of_reaction_ev": -1.270}
{"reaction": "C1CCC2SCNCC2NC1 + hydrogen peroxide (OO) = O=S1CNCC2NCCCCC21 + water (O)", "type": "oxidation of the sulfur atom with hydrogen peroxide", "heat_of_reaction_ev": -2.317}
{"reaction": "C1CCC2SCNCC2NC1 + chlorine (ClCl) = ClC1CCCC2SCNCC2N1 + hydrogen chloride (Cl)", "type": "chlorination of a saturated carbon", "heat_of_reaction_ev": -1.410}
{"reaction": "CCC1CC(OC)C(=O)O1 + chlorine (ClCl) = CCC1OC(=O)C(OC)C1Cl + hydrogen chloride (Cl)", "type": "chlorination of a saturated carbon", "heat_of_reaction_ev": -1.225}
{"reaction": "CCC1CC(OC)C(=O)O1 + methane (C) = ethane (CC) + COC1CC(C)OC1=O", "type": "exchange of groups with methane", "heat_of_reaction_ev": 0.123}
{"reaction": "CCC1CC(OC)C(=O)O1 + chlorine (ClCl) = CCC1(Cl)CC(OC)C(=O)O1 + hydrogen chloride (Cl)", "type": "chlorination of a saturated carbon", "heat_of_reaction_ev": -1.402}
{"reaction": "CS(=O)COC=CC=O + methane (C) = formaldehyde (C=O) + CC=COCS(C)=O", "type": "exchange of groups with methane", "heat_of_reaction_ev": 0.634}
{"reaction": "CS(=O)COC=CC=O + methane (C) = C=COCS(C)=O + acetaldehyde (CC=O)", "type": "exchange of groups with methane", "heat_of_reaction_ev": 0.330}
{"reaction": "CS(=O)COC=CC=O + water (O) = CS(=O)COC(O)CC=O", "type": "addition of water to the C=C bond", "heat_of_reaction_ev": -0.721}
{"reaction": "CS(=O)COC=CC=O + hydrogen cyanide (C#N) = CS(=O)COC=CC(O)C#N", "type": "addition of hydrogen cyanide to the carbonyl group", "heat_of_reaction_ev": -0.351}